## Computed bonds broken and formed (gas phase, 298.15 K, bond dissociation enthalpies in kJ/mol, from a machine-learned potential, ±2 kJ/mol)

C[Si](C)(C)COC(=O)CC(F)(F)F + Cl → C[Si](C)(C)CCl + O=C(O)CC(F)(F)F
Broken: C-O in C[Si](C)(C)COC(=O)CC(F)(F)F 361.4, Cl-H in Cl 431.1
Formed: C-Cl in C[Si](C)(C)CCl 342.4, O-H in O=C(O)CC(F)(F)F 465.6
ΔH = 792.5 - 808.0 = -15.5 kJ/mol